# Calculated reaction enthalpies from bond strengths (gas phase, 298.15 K, bond dissociation enthalpies in kJ/mol, ±3 kJ/mol)

CS(=O)CCC(Br)c1ccc(F)cc1 + ClCl (chlorine) → Cl (hydrogen chloride) + CS(=O)CCC(Cl)(Br)c1ccc(F)cc1; broken H-C in CS(=O)CCC(Br)c1ccc(F)cc1 370.4, Cl-Cl in ClCl (chlorine) 242.0; formed H-Cl in Cl (hydrogen chloride) 431.1, C-Cl in CS(=O)CCC(Cl)(Br)c1ccc(F)cc1 285.3; ΔH 612.4 - 716.4 = -104.0 kJ/mol